Bond dissociation enthalpies, calculated (isolated molecules, 298.15 K, some bonds left out, ±1.8 kJ/mol)

O=NOCBr:

bond: radicals formed; bond dissociation enthalpy (kJ/mol)
- N-O: [N]=O + [O]CBr; 161
- C-O: [O]N=O + [CH2]Br; 242
- C-Br: [CH2]ON=O + [Br] (bromine atom); 280

O=NOCC1CC1:

- N-O: [N]=O + [O]CC1CC1; 174
- C-O: [O]N=O + [CH2]C1CC1; 242
- C-H: O=NO[CH]C1CC1 + [H] (hydrogen atom); 401
- C-C: [CH2]ON=O + [CH]1CC1; 408
- C-H: O=NOC[C]1CC1 + [H] (hydrogen atom); 451
- C-H: O=NOCC1[CH]C1 + [H] (hydrogen atom); 457

O=NOCC1CO1:

- N-O: [N]=O + [O]CC1CO1; 174
- C-O: [O]N=O + [CH2]C1CO1; 236
- C-C: [CH2]ON=O + [CH]1CO1; 389
- C-H: O=NO[CH]C1CO1 + [H] (hydrogen atom); 396
- C-H: O=NOCC1[CH]O1 + [H] (hydrogen atom); 434
- C-H: O=NOC[C]1CO1 + [H] (hydrogen atom); 436